Bond lengths and angles, calculated (gas phase, atoms numbered as in the SMILES, hydrogens last):

**CSCNC(=O)OCBr**

bond	length (Å)
C1-S2	1.802
S2-C3	1.806
C3-N4	1.442
N4-C5	1.352
C5=O6	1.205
C5-O7	1.372
O7-C8	1.393
C8-Br9	1.951
C1-H10	1.087
C1-H11	1.087
C1-H12	1.088
C3-H13	1.087
C3-H14	1.088
N4-H15	1.006
C8-H16	1.083
C8-H17	1.081

angle	value (degrees)
C1-S2-C3	99.2
S2-C3-N4	114.0
C3-N4-C5	120.4
N4-C5-O6	126.9
N4-C5-O7	109.3
O6-C5-O7	123.9
C5-O7-C8	114.5
O7-C8-Br9	111.1

**CSCNC(=O)OCC(=O)O**

bond	length (Å)
C1-S2	1.802
S2-C3	1.806
C3-N4	1.441
N4-C5	1.354
C5=O6	1.208
C5-O7	1.361
O7-C8	1.409
C8-C9	1.511
C9=O10	1.199
C9-O11	1.343
C1-H12	1.087
C1-H13	1.087
C1-H14	1.087
C3-H15	1.087
C3-H16	1.088
N4-H17	1.006
C8-H18	1.087
C8-H19	1.088
O11-H20	0.965

angle	value (degrees)
C1-S2-C3	99.3
S2-C3-N4	114.2
C3-N4-C5	120.5
N4-C5-O6	126.6
N4-C5-O7	109.8
O6-C5-O7	123.6
C5-O7-C8	113.4
O7-C8-C9	110.9
C8-C9-O10	125.6
C8-C9-O11	110.2
O10-C9-O11	124.1

**CSCNC(=O)OCC(F)(F)F**

bond	length (Å)
C1-S2	1.802
S2-C3	1.806
C3-N4	1.441
N4-C5	1.352
C5=O6	1.206
C5-O7	1.367
O7-C8	1.413
C8-C9	1.511
C9-F10	1.335
C9-F11	1.335
C9-F12	1.334
C1-H13	1.087
C1-H14	1.087
C1-H15	1.088
C3-H16	1.087
C3-H17	1.088
N4-H18	1.005
C8-H19	1.087
C8-H20	1.086

angle	value (degrees)
C1-S2-C3	99.2
S2-C3-N4	114.2
C3-N4-C5	120.7
N4-C5-O6	126.5
N4-C5-O7	109.2
O6-C5-O7	124.3
C5-O7-C8	115.2
O7-C8-C9	109.2
C8-C9-F10	111.6
C8-C9-F11	109.8
C8-C9-F12	111.9
F10-C9-F11	108.1
F10-C9-F12	107.4
F11-C9-F12	107.8